Acidities (computed, gas phase, 298.15 K, from a machine-learned potential, ±0.5 kcal/mol)

CON1CCC(N)CC1:

ion formed	atom	deprotonation enthalpy (kcal/mol)
CON1CCC([NH-])CC1	N	391.7

CN(C)CC=CC(=O)O:

ion formed	atom	deprotonation enthalpy (kcal/mol)
CN(C)CC=CC(=O)[O-]	O	343.8

CC(C)CC=NCC#N:

ion formed	atom	deprotonation enthalpy (kcal/mol)
CC(C)CC=N[CH-]C#N	C	355.9